## K clusters, the lowest found of each size (errors not measured), computed

- K4: shape flat, energy per atom above K16 6.0 kcal/mol
- K6: shape compact, energy per atom above K16 3.9 kcal/mol
- K8: shape round, energy per atom above K16 1.9 kcal/mol
- K10: shape compact, energy per atom above K16 1.6 kcal/mol
- K12: shape compact, energy per atom above K16 1.1 kcal/mol
- K14: shape compact, energy per atom above K16 0.5 kcal/mol
- K16: shape round, energy per atom above K16 0.0 kcal/mol